# Bond dissociation enthalpies, calculated (isolated molecules, 298.15 K, ±0.019 eV)

## COCCOC

bond: radicals formed; bond dissociation enthalpy (eV)
C-H: [CH2]OCCOC + hydrogen atom ([H]); 4.175
C-H: CO[CH]COC + hydrogen atom ([H]); 4.115
C-O: methoxy radical (C[O]) + [CH2]COC; 3.700
C-O: methyl radical ([CH3]) + COCC[O]; 3.606
C-C: [CH2]OC + [CH2]OC; 3.581

## NC(=O)n1cncn1

C-H: NC(=O)n1[c]ncn1 + hydrogen atom ([H]); 5.212
C-H: NC(=O)n1cn[c]n1 + hydrogen atom ([H]); 5.153
N-H: [NH]C(=O)n1cncn1 + hydrogen atom ([H]); 5.088
C-N: amino radical ([NH2]) + O=[C]n1cncn1; 4.688
C-N: N[C]=O + C1=NC=N[N]1; 4.344